Reaction enthalpies from bond strengths (computed, gas phase, 298.15 K, bond dissociation enthalpies in kJ/mol, from a machine-learned potential, ±1.8 kJ/mol):

N#CCCP + Cl (hydrogen chloride) → PCCCl + C#N (hydrogen cyanide); broken C-C in N#CCCP 496, Cl-H in Cl (hydrogen chloride) 431; formed C-Cl in PCCCl 349, C-H in C#N (hydrogen cyanide) 528; ΔH 927 - 877 = 50 kJ/mol